**Computed enthalpies of isomers of C14H27NOS (gas phase, 298.15 K, machine-learned potential, ±1.1 kJ/mol)**

isomer	relative enthalpy (kJ/mol)
OCC[C@H]1N[C@H]2CCCCC[C@@H]2CCC[C@@H]1S	6.9
OCC[C@H]1N[C@H]2CCCCC[C@@H]2CCC[C@H]1S	5.8
OCC[C@H]1N[C@H]2CCCCC[C@H]2CCC[C@H]1S	0.4
OCC[C@H]1N[C@H]2CCCCC[C@H]2CCC[C@@H]1S	0.0